Isomers of C11H9ClO3 (calculated, gas phase, 298.15 K, from a machine-learned potential, ±1 kJ/mol)

isomer: ΔH relative to the lowest isomer listed (kJ/mol)
- O=C[C@@H](O)/C=C\C(=O)c1ccc(Cl)cc1: 0
- O=C[C@@H](O)/C=C/C(=O)c1ccc(Cl)cc1: 1